Geometry, calculated (isolated molecules, Å, at the energy minimum):

29
C12H15FO
H -2.51 -0.07 -1.54
C 3.18 -2.58 -0.79
H 0.20 1.16 0.88
H -2.60 1.29 1.96
C 0.21 -0.31 -0.65
C -0.53 0.49 0.40
C -1.74 1.32 -0.04
H 1.75 -1.81 -2.20
H 1.31 -0.59 1.89
C -2.84 0.42 -0.62
H -2.20 3.01 -1.30
H -0.98 1.93 -1.98
C -1.34 2.38 -1.06
C 2.08 -1.84 -1.17
H -1.54 2.67 1.65
H 4.49 -3.24 0.76
F 3.84 -3.28 -1.73
C 1.83 -1.15 1.13
H -3.73 1.01 -0.84
C -2.29 2.02 1.20
O -0.12 -0.32 -1.82
C 1.40 -1.11 -0.20
H -3.12 -0.35 0.10
H -0.84 -0.21 1.19
H -0.56 3.02 -0.66
C 3.62 -2.64 0.52
H -3.16 2.62 0.95
C 2.94 -1.91 1.48
H 3.27 -1.94 2.51
SMILES: CC(C)(C)CC(=O)c1cccc(F)c1

24
C5H12O5S2
C 0.39 0.62 -0.71
H -4.27 1.33 0.78
S 1.89 -1.71 -0.13
H 2.29 0.10 -1.56
H 3.25 -1.75 1.72
H 2.41 -0.17 1.56
H -3.18 0.23 1.67
H 3.82 -0.55 0.52
C 2.96 -0.95 1.04
O 1.00 1.30 0.37
H -0.86 -0.50 0.66
H 0.97 -0.94 -2.09
O 0.73 -2.20 0.56
O -1.59 2.31 0.74
H 0.20 1.32 -1.54
H 0.36 1.95 0.70
H -3.88 -0.27 0.09
H -1.33 -0.68 -1.04
O 2.67 -2.61 -0.93
C 1.38 -0.40 -1.23
S -2.15 1.31 -0.14
C -3.51 0.56 0.69
C -0.95 0.01 -0.29
O -2.58 1.70 -1.45
SMILES: CS(=O)(=O)CC(O)CS(C)(=O)=O

12
C3H5NO3
H 2.27 1.58 -1.17
H -0.45 -0.95 -0.90
C 0.70 0.55 -0.01
H -2.83 -1.41 1.29
H 0.54 1.34 0.71
C 1.68 0.68 -1.08
C -1.34 -0.40 0.84
H 1.53 0.12 -1.99
N -0.45 -0.25 -0.18
O -1.37 0.24 1.86
O 1.95 -0.12 0.09
O -2.23 -1.38 0.54
SMILES: O=C(O)N[C@@H]1CO1